Calculated conformers of CC(C)[C@H]1CNC[C@H]([C@H](O)C2CC2)[C@H]1NCCl (gas phase, atoms numbered as in the SMILES, hydrogens last, from a machine-learned potential, ±0.004 eV):

conformer	shape	relative energy (eV)
1	C1-C2-C4-C5 -37°; C7-C8-C9-O10 -58°; C8-C9-O10-H33 -174°; C8-C9-C11-C12 -152°; C8-C14-N15-C16 -105°; C2 on C4 equatorial; C9 on C8 axial; N15 on C14 axial; hydrogen bond N6-H···O10 2.28 Å	0.000
2	C1-C2-C4-C5 -177°; C7-C8-C9-O10 -55°; C8-C9-O10-H33 164°; C8-C9-C11-C12 94°; C8-C14-N15-C16 -99°; C2 on C4 equatorial; C9 on C8 axial; N15 on C14 axial; hydrogen bond N6-H···O10 2.28 Å	0.047
3	C1-C2-C4-C5 -70°; C7-C8-C9-O10 171°; C8-C9-O10-H33 43°; C8-C9-C11-C12 77°; C8-C14-N15-C16 -165°; C2 on C4 axial; C9 on C8 equatorial; N15 on C14 equatorial; hydrogen bond O10-H···N15 1.88 Å	0.121
4	C1-C2-C4-C5 -36°; C7-C8-C9-O10 -59°; C8-C9-O10-H33 -174°; C8-C9-C11-C12 -152°; C8-C14-N15-C16 -77°; C2 on C4 equatorial; C9 on C8 axial; N15 on C14 axial; hydrogen bond N6-H···O10 2.29 Å	0.171
5	C1-C2-C4-C5 79°; C7-C8-C9-O10 67°; C8-C9-O10-H33 -170°; C8-C9-C11-C12 -89°; C8-C14-N15-C16 180°; C2 on C4 axial; C9 on C8 equatorial; N15 on C14 equatorial	0.182